# Bond dissociation enthalpies (computed, gas phase, 298.15 K, ±2 kJ/mol)

## CCc1csnn1

bond: radicals formed; bond dissociation enthalpy (kJ/mol)
C-C: [CH3] + [CH2]c1csnn1; 334.2
C-H: C[CH]c1csnn1 + [H]; 373.1
C-H: [CH2]Cc1csnn1 + [H]; 427.7
C-C: [CH2]C + [c]1csnn1; 452.5
C-H: CCc1[c]snn1 + [H]; 496.5

## COc1ncc(N)nn1

C-O: [CH3] + Nc1cnc([O])nn1; 295.8
N-H: COc1ncc([NH])nn1 + [H]; 391.1
C-H: [CH2]Oc1ncc(N)nn1 + [H]; 414.2
C-H: COc1n[c]c(N)nn1 + [H]; 432.3
C-N: COc1nc[c]nn1 + [NH2]; 441.7
C-O: C[O] + Nc1cn[c]nn1; 448.7

## CCCNC(=O)CC=O

C-C: [CH2]C(=O)NCCC + [CH]=O; 336.9
C-C: CCCN[C]=O + [CH2]C=O; 339.0
C-C: [CH2]C + [CH2]NC(=O)CC=O; 345.3
C-H: CCCNC(=O)[CH]C=O + [H]; 375.9
C-H: CCCNC(=O)C[C]=O + [H]; 376.7
C-C: [CH3] + [CH2]CNC(=O)CC=O; 379.2
C-H: CC[CH]NC(=O)CC=O + [H]; 389.3
C-N: [CH2]CC + [NH]C(=O)CC=O; 412.3
C-N: CCC[NH] + O=[C]CC=O; 415.9
C-H: C[CH]CNC(=O)CC=O + [H]; 417.8
C-H: [CH2]CCNC(=O)CC=O + [H]; 424.5
N-H: CCC[N]C(=O)CC=O + [H]; 459.9